Computed positions (Å), a relaxed molecule. Atoms in the order of the SMILES, hydrogens last

atom x y z
C1 2.894 1.970 3.330
C2 1.609 1.903 2.984
C3 1.078 0.966 1.949
N4 0.461 1.712 0.871
C5 -0.077 1.006 -0.203
C6 -0.308 -0.313 -0.247
C7 -0.990 -1.049 -1.374
C8 -2.284 -1.672 -0.839
C9 -0.066 -2.171 -1.855
C10 -1.325 -0.141 -2.551
H11 3.631 1.330 2.864
H12 3.238 2.660 4.087
H13 0.885 2.557 3.455
H14 0.309 0.328 2.392
H15 1.878 0.306 1.589
H16 1.008 2.509 0.585
H17 -0.355 1.642 -1.033
H18 -0.016 -0.935 0.593
H19 -2.076 -2.327 0.008
H20 -2.974 -0.898 -0.507
H21 -2.774 -2.267 -1.613
H22 -0.554 -2.767 -2.628
H23 0.196 -2.836 -1.030
H24 0.857 -1.762 -2.265
H25 -0.427 0.315 -2.969
H26 -1.804 -0.723 -3.338
H27 -2.013 0.654 -2.258

Bonds of each atom but hydrogen, with their lengths:
C1: C2 1.332, H11 1.082, H12 1.081
C2: C1 1.332, C3 1.494, H13 1.083
C3: C2 1.494, N4 1.449, H14 1.093, H15 1.098
N4: C3 1.449, C5 1.393, H16 1.008
C5: N4 1.393, C6 1.340, H17 1.082
C6: C5 1.340, C7 1.509, H18 1.085
C7: C6 1.509, C8 1.533, C9 1.531, C10 1.524
C8: C7 1.533, H19 1.091, H20 1.089, H21 1.092
C9: C7 1.531, H22 1.091, H23 1.092, H24 1.090
C10: C7 1.524, H25 1.090, H26 1.090, H27 1.091

Double bonds: C1=C2, C5=C6

SMILES: C=CCN/C=C/C(C)(C)C